Bond dissociation enthalpies, calculated (isolated molecules, 298.15 K, ±0.5 kcal/mol):

Cc1c[nH]nc1B(O)O

bond  radicals formed                             bond dissociation enthalpy (kcal/mol)
B-O   Cc1c[nH]nc1[B]O + hydroxyl radical ([OH])   152.2
C-B   Cc1[c]n[nH]c1 + O[B]O                       126.6
C-H   Cc1[c][nH]nc1B(O)O + hydrogen atom ([H])    119.5
O-H   Cc1c[nH]nc1B([O])O + hydrogen atom ([H])    116.9
C-C   methyl radical ([CH3]) + OB(O)c1[c]c[nH]n1  111.3
N-H   CC1=C[N]N=C1B(O)O + hydrogen atom ([H])     105.2
C-H   [CH2]c1c[nH]nc1B(O)O + hydrogen atom ([H])  91.3

O=C(NCO)c1cccc(F)c1

bond  radicals formed                                   bond dissociation enthalpy (kcal/mol)
C-F   O=C(NCO)c1c[c]ccc1 + fluorine atom ([F])          126.3
C-H   O=C(NCO)c1cc[c]c(F)c1 + hydrogen atom ([H])       115.5
C-H   O=C(NCO)c1[c]c(F)ccc1 + hydrogen atom ([H])       114.0
C-H   O=C(NCO)c1c[c]cc(F)c1 + hydrogen atom ([H])       113.3
C-H   O=C(NCO)c1[c]ccc(F)c1 + hydrogen atom ([H])       112.3
O-H   [O]CNC(=O)c1cccc(F)c1 + hydrogen atom ([H])       108.1
N-H   O=C([N]CO)c1cccc(F)c1 + hydrogen atom ([H])       107.5
C-C   O=[C]NCO + Fc1c[c]ccc1                            102.4
C-N   O=[C]c1cccc(F)c1 + [NH]CO                         97.9
C-N   [NH]C(=O)c1cccc(F)c1 + [CH2]O                     97.0
C-O   [CH2]NC(=O)c1cccc(F)c1 + hydroxyl radical ([OH])  92.7
C-H   O=C(N[CH]O)c1cccc(F)c1 + hydrogen atom ([H])      92.5

CC(C)(C)c1cccc(C(=O)NCN)c1

bond  radicals formed                                        bond dissociation enthalpy (kcal/mol)
C-H   CC(C)(C)c1c[c]cc(C(=O)NCN)c1 + hydrogen atom ([H])     112.5
C-H   CC(C)(C)c1[c]ccc(C(=O)NCN)c1 + hydrogen atom ([H])     111.5
C-H   CC(C)(C)c1cc[c]c(C(=O)NCN)c1 + hydrogen atom ([H])     111.0
C-H   CC(C)(C)c1[c]c(C(=O)NCN)ccc1 + hydrogen atom ([H])     109.4
N-H   CC(C)(C)c1cccc(C(=O)[N]CN)c1 + hydrogen atom ([H])     106.6
C-H   [CH2]C(C)(C)c1cccc(C(=O)NCN)c1 + hydrogen atom ([H])   102.2
N-H   CC(C)(C)c1cccc(C(=O)NC[NH])c1 + hydrogen atom ([H])    101.8
C-C   CC(C)(C)c1c[c]ccc1 + NCN[C]=O                          101.4
C-C   tert-butyl radical (C[C](C)C) + NCNC(=O)c1c[c]ccc1     98.9
C-N   CC(C)(C)c1cccc([C]=O)c1 + [NH]CN                       96.5
C-H   CC(C)(C)c1cccc(C(=O)N[CH]N)c1 + hydrogen atom ([H])    93.2
C-N   CC(C)(C)c1cccc(C([NH])=O)c1 + [CH2]N                   90.9
C-N   [CH2]NC(=O)c1cccc(C(C)(C)C)c1 + amino radical ([NH2])  82.6
C-C   methyl radical ([CH3]) + C[C](C)c1cccc(C(=O)NCN)c1     75.9

CC(C)(C)C(C)(C)CC(F)(F)F

bond  radicals formed                                     bond dissociation enthalpy (kcal/mol)
C-F   CC(C)(C)C(C)(C)C[C](F)F + fluorine atom ([F])       125.9
C-H   [CH2]C(C)(C)C(C)(C)CC(F)(F)F + hydrogen atom ([H])  101.5
C-H   [CH2]C(C)(CC(F)(F)F)C(C)(C)C + hydrogen atom ([H])  101.2
C-H   CC(C)(C)C(C)(C)[CH]C(F)(F)F + hydrogen atom ([H])   99.9
C-C   [CH2]C(C)(C)C(C)(C)C + F[C](F)F                     98.3
C-C   C[C](C)C(C)(C)C + [CH2]C(F)(F)F                     84.9
C-C   methyl radical ([CH3]) + C[C](C)C(C)(C)CC(F)(F)F    83.2
C-C   C[C](CC(F)(F)F)C(C)(C)C + methyl radical ([CH3])    81.8
C-C   tert-butyl radical (C[C](C)C) + C[C](C)CC(F)(F)F    75.7